A distorted molecule, calculated positions (Å), displacements from the relaxed shape (Å), forces (eV/Å, ±0.009) and work on the way back, half of force times distance (eV). Atoms in the order of the SMILES, hydrogens last

# COP(=O)(OC)O/C=C/F

atom x y z dx dy dz Fx Fy Fz work
C1 1.450 0.724 -2.249 0.112 0.005 0.001 -1.343 0.121 0.416 0.075
O2 1.658 0.334 -0.886 0.207 -0.077 -0.034 -1.093 -0.905 3.033 0.130
P3 0.444 -0.362 -0.130 0.210 -0.083 0.017 -9.729 3.563 -11.320 1.266
O4 -0.501 -1.316 -0.928 -0.087 0.038 -0.042 3.789 2.525 1.915 0.157
O5 0.640 -0.771 1.200 -0.168 -0.130 -0.063 -2.031 5.306 6.694 0.385
C6 1.488 -1.630 1.530 -0.078 0.224 0.134 7.942 -9.521 -2.631 1.552
O7 -0.855 1.134 0.273 -0.149 0.178 0.090 8.098 -0.905 -2.471 0.795
C8 -2.158 0.965 0.256 -0.113 0.236 -0.186 6.975 -14.390 -10.149 1.148
C9 -2.599 1.547 1.154 0.096 -0.046 -0.053 -12.073 9.958 12.633 1.143
F10 -4.025 1.327 1.371 -0.020 -0.103 -0.063 1.547 0.384 0.155 0.040
H11 2.384 1.163 -2.492 0.055 0.155 0.089 0.815 -0.325 -0.972 0.046
H12 1.043 -0.172 -2.710 0.049 -0.017 0.088 0.583 0.307 -0.894 0.028
H13 0.715 1.528 -2.298 0.070 -0.018 0.092 -0.172 -0.152 0.150 -0.002
H14 1.796 -1.898 2.493 0.102 0.121 0.034 -0.629 0.737 1.913 -0.045
H15 1.067 -2.569 1.031 0.041 0.113 0.086 1.016 0.148 1.155 -0.079
H16 2.620 -1.614 0.955 0.083 0.120 0.035 -2.907 0.717 1.274 0.055
H17 -2.290 -0.313 0.020 0.205 -0.179 0.045 -1.050 3.988 -0.183 0.469
H18 -2.350 2.491 1.711 -0.089 0.033 0.030 0.259 -1.556 -0.721 0.048

Sum of the work: 7.211 eV. Energy above the relaxed shape: 8.034 eV